Geometry, calculated (isolated molecules, Å, at the energy minimum):

33
C16H15FO
H 0.386 1.388 -1.719
H -3.332 2.992 1.194
C -0.580 -2.409 -1.436
H -1.104 -0.348 -1.402
H 0.549 2.735 2.946
C -0.128 0.959 1.912
H 0.004 -2.474 -2.361
C 2.495 1.309 -1.321
H -0.347 -1.617 1.251
H 4.547 0.953 -0.800
C -1.156 0.363 1.183
C 1.203 0.790 -1.337
C -2.442 2.411 1.383
C -1.400 2.964 2.104
C -1.019 -1.025 0.625
C -0.241 2.264 2.380
H 1.824 -2.235 0.045
C 3.544 0.552 -0.815
C -2.309 1.105 0.924
H 2.677 2.305 -1.699
C 3.295 -0.728 -0.328
C -1.985 -2.816 -1.788
C -0.473 -1.020 -0.817
O -2.956 -2.109 -1.670
H 0.778 0.400 2.112
C 2.003 -1.241 -0.346
H -3.113 0.654 0.357
H -2.088 -3.839 -2.194
H -1.993 -1.515 0.627
C 0.940 -0.489 -0.851
F -1.519 4.227 2.553
H 4.105 -1.324 0.067
H -0.168 -3.182 -0.779
SMILES: O=CC[C@@H](Cc1ccc(F)cc1)c1ccccc1

28
C11H10F3NO3
C -1.825 1.853 1.973
C 0.163 0.555 0.560
C 1.678 -2.181 -1.669
H -0.248 -1.451 -1.094
O 0.845 -3.280 0.295
F 1.655 0.301 -3.073
F -0.035 -0.932 -3.588
H -1.042 3.679 1.188
H 0.751 2.513 -0.088
C 0.055 1.943 0.512
H 1.985 0.534 -0.570
C 1.243 -0.172 -0.195
H -0.658 -1.251 1.381
O -3.630 1.860 3.405
H -2.452 -0.074 2.653
H 1.756 -0.837 0.500
C 0.725 -1.035 -1.358
O -2.944 3.760 2.622
H 2.321 -4.106 -0.785
C 1.613 -3.274 -0.637
N -2.880 2.543 2.724
H 1.453 -2.642 -2.635
C -0.744 -0.173 1.334
C -1.745 0.470 2.047
F -0.314 0.827 -2.378
C 0.504 -0.204 -2.601
C -0.941 2.605 1.217
H 2.712 -1.833 -1.737
SMILES: O=CC[C@@H](Cc1ccc([N+](=O)[O-])cc1)C(F)(F)F

35
C14H17NO3
O 0.029 3.537 -1.636
C -3.383 -0.071 1.204
C 2.341 -1.474 -1.630
C 0.698 1.153 0.847
O -5.005 -1.575 1.854
H 3.126 -0.979 0.872
C -1.072 -0.466 1.624
O -5.642 0.249 0.875
H 0.755 2.243 0.892
H -0.331 0.998 -1.748
C -1.770 1.525 0.469
H 0.449 -1.270 -0.574
H -0.287 -1.080 2.044
C 1.455 -0.846 -0.528
C -0.741 0.732 0.986
H 1.267 0.769 1.695
C 0.730 1.239 -1.710
C 2.768 -2.552 -0.610
C 1.384 0.666 -0.445
H 1.861 -1.803 -2.549
H 1.222 0.799 -2.582
H -1.529 2.457 -0.025
H -3.900 1.734 0.183
H 2.129 -3.430 -0.674
C -2.392 -0.880 1.736
H 1.957 3.065 -1.922
N -4.782 -0.497 1.320
H 1.800 -2.044 1.377
C 0.914 2.725 -1.772
H 3.808 -2.867 -0.612
C -3.097 1.130 0.575
H 2.417 1.033 -0.405
H -2.660 -1.802 2.227
C 2.305 -1.605 0.519
H 3.173 -0.812 -1.877
SMILES: O=CC[C@@H](Cc1ccc([N+](=O)[O-])cc1)C1CCC1